Electron affinities of radicals, computed (isolated molecules, 298.15 K, ±2 kJ/mol)

radical: anion, electron affinity (kJ/mol)
CS(=O)(=O)CS(=O)(=O)N[CH]C#N: CS(=O)(=O)CS(=O)(=O)N[CH-]C#N, 232
[CH2]S(=O)(=O)CS(=O)(=O)NCC#N: [CH2-]S(=O)(=O)CS(=O)(=O)NCC#N, 301
CS(=O)(=O)[CH]S(=O)(=O)NCC#N: CS(=O)(=O)[CH-]S(=O)(=O)NCC#N, 377
CS(=O)(=O)CS(=O)(=O)[N]CC#N: CS(=O)(=O)CS(=O)(=O)[N-]CC#N, 408